# Calculated geometry of CC(=O)NC[C@H](C)CO[C@]1(O)C[C@@H](O)O[C@H](/C=C/C2CCCC2)S1, C17H29NO5S (gas phase, Å, at the energy minimum)

53
C17H29NO5S
C -1.2177 -0.6082 0.7663
H -4.0223 0.9378 3.4243
O -2.4146 -0.7659 0.0151
C 3.6587 1.4478 -1.9971
H 1.6742 0.9979 -2.1374
H 3.4141 -3.4327 -4.0748
H -1.1991 3.2140 2.3708
H -1.4518 -1.0937 -2.5359
H -3.5399 2.7789 2.1096
H 3.6479 -2.0943 -5.1985
H -0.8963 -0.4165 3.4009
C -1.3904 0.5810 1.6456
H 2.3627 2.2577 -0.4488
O 0.9336 -1.8460 -2.3430
O 0.3373 -3.0255 -0.4955
H 3.4930 3.4056 -1.1886
N 2.5705 0.8824 -2.5772
C -3.7269 1.7849 4.0426
H -2.5349 0.3788 5.2460
C -1.3223 1.6711 3.9322
C -1.3469 -1.9423 -1.8649
C 2.3231 -1.9450 -1.9986
H 3.4281 0.2990 -4.3641
H -2.4156 2.0657 5.7466
C 3.0491 -2.4463 -4.3586
C -1.7195 3.0094 3.3051
H 4.0968 2.1978 -0.0600
H -3.7080 3.8950 3.4467
O -2.3851 -3.0912 -0.0809
S 0.2304 -0.3352 -0.2974
H -1.4494 3.8040 4.0009
H -3.4224 -1.8118 -1.3212
H -3.0862 -3.0754 0.5759
H -4.5824 2.0517 4.6601
H -1.6827 1.4938 1.1408
C -3.2546 2.9521 3.1462
C 3.1344 -1.4744 -3.1890
H -1.0256 -1.5057 1.3566
O 4.7930 1.2382 -2.3968
H 4.1700 -1.4042 -2.8487
C -2.5028 1.4056 4.8816
C 2.6986 -0.0808 -3.6503
C 0.0545 -1.9130 -1.2819
H -1.4550 -2.8641 -2.4376
H 2.5235 -1.3221 -1.1252
C 3.3689 2.3799 -0.8455
C -1.1812 0.5364 2.9608
H -0.4953 -3.3597 -0.1374
H 2.5594 -2.9782 -1.7437
H 2.0177 -2.5509 -4.6956
H 1.7319 -0.1499 -4.1463
C -2.4549 -1.8864 -0.8261
H -0.3875 1.7531 4.4915

Rotational constants (GHz): 0.317, 0.118, 0.092